Bond lengths and angles of CC[C@H]1CC[C@H](OC)[C@@H](CN)[C@@H]1OC (computed, gas phase, atoms numbered as in the SMILES, hydrogens last):

| bond | length (Å) |
| --- | --- |
| C1-C2 | 1.526 |
| C2-C3 | 1.530 |
| C3-C4 | 1.526 |
| C4-C5 | 1.524 |
| C5-C6 | 1.521 |
| C6-O7 | 1.420 |
| O7-C8 | 1.409 |
| C6-C9 | 1.524 |
| C9-C10 | 1.525 |
| C10-N11 | 1.468 |
| C9-C12 | 1.530 |
| C12-O13 | 1.425 |
| O13-C14 | 1.411 |
| C12-C3 | 1.527 |

| angle | value (degrees) |
| --- | --- |
| C1-C2-C3 | 115.3 |
| C2-C3-C4 | 112.6 |
| C2-C3-C12 | 112.7 |
| C4-C3-C12 | 110.2 |
| C3-C4-C5 | 111.7 |
| C4-C5-C6 | 109.8 |
| C5-C6-O7 | 112.8 |
| C5-C6-C9 | 110.7 |
| O7-C6-C9 | 107.3 |
| C6-O7-C8 | 113.5 |
| C6-C9-C10 | 112.1 |
| C6-C9-C12 | 110.2 |
| C10-C9-C12 | 111.9 |
| C9-C10-N11 | 111.3 |